Electron affinities of radicals, computed (gas phase, 298.15 K, machine-learned potential, ±0.6 kcal/mol):

| radical | anion | electron affinity (kcal/mol) |
| --- | --- | --- |
| [C]#CC(NC)c1ncc(N)c(C)c1Cl | [C-]#CC(NC)c1ncc(N)c(C)c1Cl | 70.2 |
| C#CC([N]C)c1ncc(N)c(C)c1Cl | C#CC([N-]C)c1ncc(N)c(C)c1Cl | 25.6 |
| C#CC(NC)c1ncc([NH])c(C)c1Cl | C#CC(NC)c1ncc([NH-])c(C)c1Cl | 52.1 |
| [C]#CC(O)C(C=CCC)c1cc(C(F)(F)F)ccc1CC | [C-]#CC(O)C(C=CCC)c1cc(C(F)(F)F)ccc1CC | 83.3 |
| C#CC([O])C(C=CCC)c1cc(C(F)(F)F)ccc1CC | C#CC([O-])C(C=CCC)c1cc(C(F)(F)F)ccc1CC | 65.3 |
| [C]#CC(O)C(F)n1nnnc1OCCN | [C-]#CC(O)C(F)n1nnnc1OCCN | 91.2 |
| C#CC([O])C(F)n1nnnc1OCCN | C#CC([O-])C(F)n1nnnc1OCCN | 79.5 |
| [C]#CC(O)C1CCCS1 | [C-]#CC(O)C1CCCS1 | 77.6 |
| C#CC([O])C1CCCS1 | C#CC([O-])C1CCCS1 | 59.3 |
| [C]#CC(O)CC(=O)Nc1ccc(C(F)(F)Cl)c(Cl)c1 | [C-]#CC(O)CC(=O)Nc1ccc(C(F)(F)Cl)c(Cl)c1 | 99.4 |
| C#CC(O)[CH]C(=O)Nc1ccc(C(F)(F)Cl)c(Cl)c1 | C#CC(O)[CH-]C(=O)Nc1ccc(C(F)(F)Cl)c(Cl)c1 | 65.0 |
| C#CC(O)CC(=O)[N]c1ccc(C(F)(F)Cl)c(Cl)c1 | C#CC(O)CC(=O)[N-]c1ccc(C(F)(F)Cl)c(Cl)c1 | 85.8 |